Conformers of Cc1cc(C(C)(C)C)ccc1CO (computed, isolated molecules, atoms numbered as in the SMILES, hydrogens last, machine-learned potential, ±0.004 eV)

conformer,shape,ΔE (eV)
1,C3-C4-C5-C6 180°; C10-C11-C12-O13 107°; C11-C12-O13-H31 -49°,0.000
2,C3-C4-C5-C6 -180°; C10-C11-C12-O13 0°; C11-C12-O13-H31 180°,0.053